Computed positions (Å), relaxed molecules. Atoms in no particular order

19
C7H8O4
O -0.812 1.169 2.100
H -2.382 2.373 -0.254
C -0.082 -0.256 -0.374
O -0.840 -1.175 -0.162
O -0.102 1.947 -1.296
H 1.531 -2.395 0.404
C 2.756 -2.283 -1.289
H 3.095 -3.305 -1.221
C -1.861 1.323 1.531
H 1.760 0.164 -1.333
H -2.845 1.423 3.112
O -3.034 1.471 2.165
C -0.675 1.137 -0.607
H 1.786 0.210 0.411
H 3.136 -1.686 -2.109
C 1.906 -1.776 -0.400
C -2.016 1.391 0.036
H -2.737 0.635 -0.272
C 1.415 -0.366 -0.444

SMILES: C=CCC(=O)C(=O)CC(=O)O

30
C14H14O2
C -3.541 0.914 2.232
H -1.433 -0.850 -1.528
C 1.054 -0.289 -2.777
C -2.349 0.347 1.515
H -3.523 0.656 3.290
C 1.768 1.350 -0.992
H -3.556 2.002 2.157
C 2.633 1.547 0.169
C -0.093 -0.667 0.151
H -4.469 0.540 1.804
H 2.096 1.986 -1.814
C 1.141 -1.163 -0.561
O 0.908 0.501 -3.664
H 1.729 -2.876 -1.775
C -1.117 0.225 2.157
C 1.788 -0.096 -1.464
H 0.748 1.644 -0.744
H 2.823 -0.394 -1.655
H 0.943 -0.347 2.000
C -1.326 -0.551 -0.493
H -0.003 -2.863 -1.362
C -2.434 -0.052 0.183
O 0.557 -1.548 -2.829
H 4.000 1.808 1.959
H -3.382 0.025 -0.336
C 3.360 1.674 1.123
H 1.854 -1.523 0.179
C 0.856 -2.244 -1.604
C -0.006 -0.272 1.485
H -1.025 0.519 3.194

SMILES: C#CC[C@@H]1C(=O)OC[C@@H]1c1ccc(C)cc1

27
C11H13NO2
H 1.717 -3.514 -1.483
O 0.285 -2.102 -3.292
C -0.132 3.592 0.174
C 0.835 2.705 2.189
H -0.339 -4.369 -1.105
H 0.791 -1.133 0.403
H -1.971 0.033 -0.184
N 0.319 -0.484 -1.574
H -0.192 -3.779 0.552
C 0.255 1.471 1.923
C 0.042 -1.669 -2.194
H 1.088 4.732 1.522
C 0.056 -3.560 -0.485
C -0.574 -2.252 -0.912
C 0.642 3.770 1.314
H 0.961 0.244 -1.847
C -0.075 -0.950 -0.234
O 1.471 -3.514 -0.553
H -0.291 4.415 -0.508
C -1.098 -0.073 0.463
C -0.525 1.281 0.782
H 1.434 2.838 3.079
H -1.661 -2.327 -0.953
C -0.711 2.354 -0.090
H -1.417 -0.573 1.380
H -1.317 2.218 -0.976
H 0.407 0.647 2.609

SMILES: O=C1N[C@@H](Cc2ccccc2)[C@@H]1CO